**Isomers of C11H17N5O2S2, calculated (isolated molecules, 298.15 K, ±0.9 kcal/mol)**

| isomer | relative enthalpy (kcal/mol) |
| --- | --- |
| CC(=O)[C@]1(OCn2cnnn2)CN[C@H]2CS[C@@H](C)S[C@@H]21 | 0.0 |
| O=S(=O)(C/N=N/[C@H]1C[C@@H]2CCC[C@H]2CS1)c1ncn[nH]1 | 1.3 |